**Reaction enthalpies from bond strengths (calculated, isolated molecules, 298.15 K, bond dissociation enthalpies in kcal/mol, from a machine-learned potential, ±0.5 kcal/mol)**

SCBr + [H][H] (hydrogen) → CBr (bromomethane) + S (hydrogen sulfide); broken C-S in SCBr 72.3, H-H in [H][H] (hydrogen) 104.1; formed C-H in CBr (bromomethane) 100.6, S-H in S (hydrogen sulfide) 90.9; ΔH 176.4 - 191.5 = -15.1 kcal/mol

CSC(=O)C(=O)C(F)(F)F + [H][H] (hydrogen) → CSC=O + O=CC(F)(F)F; broken C-C in CSC(=O)C(=O)C(F)(F)F 71.3, H-H in [H][H] (hydrogen) 104.1; formed C-H in CSC=O 88.3, C-H in O=CC(F)(F)F 92.4; ΔH 175.4 - 180.7 = -5.3 kcal/mol

CN(C)CC(S)C(=O)NCc1ccccc1 + O (water) → CN(C)CO + O=C(CS)NCc1ccccc1; broken C-C in CN(C)CC(S)C(=O)NCc1ccccc1 69.5, O-H in O (water) 118.6; formed C-O in CN(C)CO 90.2, C-H in O=C(CS)NCc1ccccc1 86.0; ΔH 188.1 - 176.2 = 11.9 kcal/mol